# Computed geometry and vibrations of CS[C@H]1CCN(c2ccccc2)C(=O)C1, C12H15NOS (gas phase, Å, at the energy minimum)

30
CS[C@H]1CCN(c2ccccc2)C(=O)C1 C12H15NOS
H 1.1678 2.2350 -4.1752
C 0.1119 -2.2226 3.5142
C 0.1622 -1.1914 2.5809
C 1.1445 3.1667 -3.6158
C 0.1452 1.9888 -1.3142
C -0.5293 0.9720 0.8337
H 2.0647 3.2839 -3.0466
H 0.3959 -2.0256 4.5382
H 0.4894 -0.2103 2.8926
H -1.8787 1.6036 -0.7198
H 0.3227 1.3958 1.3745
H -0.3287 -4.2949 3.8562
C -0.1990 -1.4264 1.2562
S -0.2889 3.2564 -2.5294
H -0.5754 0.4039 -2.5574
H -0.8896 -2.8879 -0.1527
C 0.2904 0.6050 -1.9204
H -0.9758 -4.7105 1.5005
H 1.1753 0.5134 -2.5459
C -0.9440 1.9330 -0.2605
C -0.6551 -3.7254 1.8087
H -1.3389 0.8416 1.5500
C -0.6138 -2.7022 0.8727
H 1.0566 3.9949 -4.3145
H -1.1135 2.9159 0.1799
C 0.3625 -0.5465 -0.9309
N -0.1895 -0.3553 0.3166
C -0.2928 -3.4935 3.1325
O 0.8399 -1.6086 -1.2831
H 1.0842 2.2914 -0.8409

Frequencies (harmonic, cm-1): 37, 47, 64, 92, 108, 132, 174, 183, 224, 238, 293, 319, 375, 400, 413, 449, 471, 513, 569, 615, 625, 652, 704, 715, 741, 772, 799, 843, 886, 917, 923, 934, 976, 982, 984, 1002, 1010, 1019, 1021, 1054, 1095, 1107, 1153, 1172, 1180, 1186, 1204, 1221, 1272, 1287, 1298, 1318, 1329, 1345, 1358, 1368, 1372, 1392, 1450, 1469, 1479, 1492, 1494, 1496, 1529, 1537, 1636, 1650, 1732, 3008, 3020, 3042, 3045, 3046, 3094, 3100, 3123, 3133, 3147, 3184, 3192, 3204, 3211, 3233
Zero-point energy: 656.0 kJ/mol
Entropy at 298.15 K (vibrations below 60 cm^-1 counted as 60): 498.7 J/(mol K)
Rotational constants (GHz): 1.672, 0.247, 0.226